Reaction energies, calculated (isolated molecules, 298.15 K, machine-learned potential, ±3 kJ/mol)

reaction: type, heat of reaction (kJ/mol)
CC#CC=[N+]=[N-] + methane (C) ⇌ diazomethane (C=[N+]=[N-]) + CC#CC: exchange of groups with methane, 18
CC#CC=[N+]=[N-] + water (O) ⇌ CC#CCO + nitrogen (N#N): exchange of diazo nitrogen for water, -222
CN(C)C1CCCC1C=[N+]=[N-] + methane (C) ⇌ diazomethane (C=[N+]=[N-]) + CC1CCCC1N(C)C: exchange of groups with methane, 17
CN(C)C1CCCC1C=[N+]=[N-] + chlorine (ClCl) ⇌ CN(CCl)C1CCCC1C=[N+]=[N-] + hydrogen chloride (Cl): chlorination of a saturated carbon, -140
COCCCC[N+](=O)[O-] + chlorine (ClCl) ⇌ COCCCC(Cl)[N+](=O)[O-] + hydrogen chloride (Cl): chlorination of a saturated carbon, -105
COCCCC[N+](=O)[O-] + 3 hydrogen ([H][H]) ⇌ COCCCCN + 2 water (O): reduction of the nitro group with hydrogen, -423